# Conformers (computed, isolated molecules, atoms numbered as in the SMILES, hydrogens last, machine-learned potential, ±0.1 kcal/mol)

## O=S(=O)([C@@H]1CSCN1)[C@@H]1CC[C@@H]2[C@@H]3CCCCC[C@@H]3CCC[C@H]21

conformer: shape | energy above the lowest (kcal/mol)
1: O1-S2-C4-C5 73°; O1-S2-C9-C10 -66° | 0.00
2: O1-S2-C4-C5 64°; O1-S2-C9-C10 31° | 4.07
3: O1-S2-C4-C5 66°; O1-S2-C9-C10 -64° | 4.11
4: O1-S2-C4-C5 71°; O1-S2-C9-C10 -50° | 5.45
5: O1-S2-C4-C5 78°; O1-S2-C9-C10 49° | 5.98

## O=S(=O)([C@@H]1CN[C@@H]2CCSCN[C@H]12)[C@H]1CSCS1

1: O1-S2-C4-C5 -57°; O1-S2-C14-C15 -51°; hydrogen bond N12-H···O3 2.13 Å | 0.00
2: O1-S2-C4-C5 -60°; O1-S2-C14-C15 -87°; hydrogen bond N12-H···O3 2.18 Å | 0.64
3: O1-S2-C4-C5 -174°; O1-S2-C14-C15 68° | 1.86
4: O1-S2-C4-C5 63°; O1-S2-C14-C15 71°; hydrogen bond N12-H···O1 2.17 Å | 2.06
5: O1-S2-C4-C5 -63°; O1-S2-C14-C15 -167°; hydrogen bond N12-H···O3 2.05 Å | 3.03

## O=S(=O)([C@@H]1CN[C@H]2CCSCN[C@H]21)[C@H]1CSCS1

1: O1-S2-C4-C5 -64°; O1-S2-C14-C15 -51° | 0.00
2: O1-S2-C4-C5 93°; O1-S2-C14-C15 -65° | 0.32
3: O1-S2-C4-C5 47°; O1-S2-C14-C15 68° | 0.42
4: O1-S2-C4-C5 52°; O1-S2-C14-C15 65° | 1.72
5: O1-S2-C4-C5 -57°; O1-S2-C14-C15 47° | 2.14

## O=S(=O)([C@@H]1CSCS1)[C@@H]1CN[C@@H]2CCSCN[C@@H]12

1: O1-S2-C4-C5 -50°; O1-S2-C9-C10 31° | 0.00
2: O1-S2-C4-C5 61°; O1-S2-C9-C10 30° | 0.62
3: O1-S2-C4-C5 72°; O1-S2-C9-C10 165° | 1.17
4: O1-S2-C4-C5 69°; O1-S2-C9-C10 -69° | 1.52
5: O1-S2-C4-C5 66°; O1-S2-C9-C10 161° | 2.55

## O=S(=O)([C@@H]1CC[C@@H]2CN[C@]23CCCO[C@@H]13)[C@H]1Cc2ccccc21

1: O1-S2-C4-C5 78°; O1-S2-C16-C17 -169° | 0.00
2: O1-S2-C4-C5 77°; O1-S2-C16-C17 -170° | 1.47
3: O1-S2-C4-C5 72°; O1-S2-C16-C17 -111° | 2.38
4: O1-S2-C4-C5 -49°; O1-S2-C16-C17 53° | 3.11
5: O1-S2-C4-C5 80°; O1-S2-C16-C17 36° | 3.77

## O=S(=O)([C@@H]1Cc2ccccc21)[C@@H]1CC[C@@H]2CN[C@@]23CCCO[C@@H]13

1: O1-S2-C4-C5 157°; O1-S2-C12-C13 172° | 0.00
2: O1-S2-C4-C5 47°; O1-S2-C12-C13 -54° | 1.32
3: O1-S2-C4-C5 170°; O1-S2-C12-C13 105° | 1.41
4: O1-S2-C4-C5 -65°; O1-S2-C12-C13 -43° | 1.83
5: O1-S2-C4-C5 27°; O1-S2-C12-C13 67° | 1.96